# Vibrations (computed, gas phase, harmonic)

## O/N=C/[C@H]1CC[C@]2(F)COCN[C@]23OCC[C@H]13, C11H17FN2O3

Frequencies (harmonic, cm-1): 52, 59, 112, 125, 164, 177, 196, 215, 264, 270, 276, 324, 333, 352, 361, 400, 402, 445, 467, 476, 505, 556, 578, 619, 647, 694, 743, 792, 821, 846, 870, 888, 910, 943, 950, 956, 961, 989, 1008, 1010, 1029, 1059, 1063, 1090, 1099, 1115, 1134, 1141, 1161, 1172, 1188, 1216, 1228, 1240, 1246, 1261, 1264, 1278, 1292, 1303, 1327, 1333, 1342, 1372, 1386, 1392, 1395, 1397, 1406, 1421, 1446, 1477, 1487, 1490, 1498, 1499, 1507, 1530, 1702, 3018, 3045, 3049, 3050, 3053, 3062, 3074, 3086, 3092, 3101, 3105, 3108, 3111, 3143, 3145, 3524, 3842
Zero-point energy: 755.7 kJ/mol
Entropy at 298.15 K (vibrations below 60 cm^-1 counted as 60): 497.8 J/(mol K)
Rotational constants (GHz): 0.987, 0.328, 0.283

## O/N=C/[C@H]1CC[C@@]2(F)COCN[C@]23OCC[C@@H]13, C11H17FN2O3

Frequencies (harmonic, cm-1): 69, 75, 110, 135, 157, 171, 189, 198, 236, 264, 274, 327, 362, 374, 380, 396, 402, 448, 470, 503, 544, 564, 588, 629, 647, 667, 739, 761, 819, 833, 841, 856, 913, 948, 958, 964, 967, 980, 994, 1014, 1022, 1032, 1075, 1092, 1101, 1116, 1134, 1149, 1164, 1181, 1192, 1215, 1228, 1240, 1243, 1266, 1282, 1289, 1300, 1311, 1332, 1355, 1364, 1378, 1381, 1386, 1389, 1403, 1416, 1422, 1450, 1488, 1495, 1498, 1500, 1500, 1512, 1528, 1699, 3010, 3024, 3046, 3052, 3053, 3059, 3063, 3078, 3105, 3109, 3111, 3113, 3120, 3134, 3144, 3543, 3842
Zero-point energy: 756.7 kJ/mol
Entropy at 298.15 K (vibrations below 60 cm^-1 counted as 60): 494.0 J/(mol K)
Rotational constants (GHz): 0.639, 0.447, 0.407

## O/N=C/[C@H]1CC[C@@]2(F)COCN[C@@]23OCC[C@H]13, C11H17FN2O3

Frequencies (harmonic, cm-1): 54, 58, 134, 156, 163, 186, 213, 242, 250, 255, 292, 313, 344, 356, 385, 401, 409, 434, 456, 488, 514, 570, 599, 616, 648, 696, 711, 768, 796, 843, 865, 873, 912, 920, 935, 952, 967, 974, 976, 1015, 1022, 1032, 1057, 1082, 1102, 1128, 1135, 1150, 1175, 1191, 1196, 1204, 1216, 1228, 1254, 1264, 1268, 1277, 1304, 1309, 1316, 1327, 1347, 1356, 1372, 1378, 1394, 1402, 1418, 1448, 1467, 1482, 1488, 1493, 1499, 1504, 1506, 1521, 1704, 3006, 3033, 3044, 3062, 3070, 3074, 3085, 3087, 3096, 3102, 3114, 3121, 3122, 3145, 3148, 3537, 3845
Zero-point energy: 756.3 kJ/mol
Entropy at 298.15 K (vibrations below 60 cm^-1 counted as 60): 493.1 J/(mol K)
Rotational constants (GHz): 0.872, 0.339, 0.293

## C#C/C=C/CCOC, C7H10O

Frequencies (harmonic, cm-1): 53, 91, 100, 127, 171, 231, 266, 333, 358, 443, 528, 562, 617, 653, 817, 841, 921, 986, 1001, 1057, 1094, 1128, 1174, 1187, 1208, 1254, 1272, 1314, 1336, 1378, 1418, 1474, 1482, 1500, 1513, 1530, 1685, 2158, 2977, 2996, 3013, 3041, 3051, 3091, 3143, 3156, 3184, 3463
Zero-point energy: 397.0 kJ/mol
Entropy at 298.15 K (vibrations below 60 cm^-1 counted as 60): 401.5 J/(mol K)
Rotational constants (GHz): 5.130, 0.766, 0.694

## FC(F)[SiH2]Cc1ccco1, C6H8F2OSi

Frequencies (harmonic, cm-1): 26, 38, 71, 98, 128, 251, 278, 290, 357, 483, 546, 603, 608, 646, 692, 739, 744, 775, 799, 822, 873, 878, 900, 943, 950, 1028, 1051, 1089, 1113, 1143, 1175, 1206, 1263, 1274, 1353, 1367, 1418, 1441, 1554, 1642, 2264, 2275, 3036, 3094, 3102, 3258, 3269, 3293
Zero-point energy: 336.4 kJ/mol
Entropy at 298.15 K (vibrations below 60 cm^-1 counted as 60): 427.5 J/(mol K)
Rotational constants (GHz): 2.309, 0.626, 0.559

## Cc1cc(Cc2nnc(Cl)o2)c(OCCO)nc1C, C12H14ClN3O3

Frequencies (harmonic, cm-1): 24, 32, 48, 71, 85, 93, 111, 122, 140, 160, 181, 191, 208, 266, 284, 290, 308, 334, 363, 384, 411, 459, 467, 508, 535, 546, 586, 602, 645, 674, 689, 721, 743, 763, 829, 858, 904, 912, 928, 941, 981, 996, 1013, 1038, 1045, 1056, 1068, 1074, 1114, 1134, 1142, 1174, 1211, 1230, 1250, 1265, 1277, 1287, 1330, 1358, 1377, 1393, 1408, 1414, 1424, 1444, 1452, 1465, 1483, 1487, 1495, 1500, 1503, 1508, 1515, 1555, 1619, 1627, 1658, 3013, 3035, 3038, 3054, 3074, 3095, 3097, 3099, 3116, 3125, 3136, 3156, 3163, 3716
Zero-point energy: 674.1 kJ/mol
Entropy at 298.15 K (vibrations below 60 cm^-1 counted as 60): 580.2 J/(mol K)
Rotational constants (GHz): 0.406, 0.243, 0.173